Computed geometry and vibrations (gas phase, Å, at the energy minimum)

C#CC[C@@H]1CC[C@@H]([C@H]2CO2)C1=O, C10H12O2

24
C#CC[C@@H]1CC[C@@H]([C@H]2CO2)C1=O
H 1.398 -0.735 1.423
H -0.343 -2.072 -0.188
H -0.921 -1.273 2.031
C 2.246 0.791 -0.617
H 2.318 1.181 -1.626
H 3.263 0.913 1.332
C 3.407 0.907 0.259
C -0.030 -0.165 -1.003
H -2.187 -1.655 -1.751
O -0.051 -0.097 -2.206
H 0.789 0.777 2.105
C -0.869 -1.111 -0.154
H -2.792 -2.087 -0.155
H 4.305 1.390 -0.104
C -3.064 -0.082 -0.691
C -2.272 -1.312 -0.719
H -1.493 0.263 1.377
C 0.844 0.690 -0.086
H -4.257 1.844 -0.638
C -0.753 -0.530 1.253
H 0.398 1.691 -0.106
O 3.092 -0.336 -0.379
C 0.662 0.062 1.296
C -3.691 0.946 -0.653

Harmonic vibrations (cm^-1): 30, 61, 84, 103, 163, 176, 232, 258, 325, 335, 361, 434, 529, 543, 584, 617, 642, 656, 714, 755, 798, 859, 883, 897, 935, 943, 970, 983, 1008, 1044, 1091, 1105, 1140, 1166, 1170, 1176, 1193, 1196, 1247, 1282, 1286, 1300, 1320, 1336, 1351, 1371, 1388, 1438, 1474, 1502, 1514, 1536, 1801, 2175, 3020, 3023, 3051, 3055, 3056, 3099, 3110, 3114, 3119, 3152, 3208, 3463
Zero-point energy: 124.3 kcal/mol
Entropy at 298.15 K (vibrations below 60 cm^-1 counted as 60): 444.1 J/(mol K)
Rotational constants (GHz): 2.068, 0.563, 0.526

C#CC[C@@H]1CC[C@H]([C@H]2CO2)C1=O, C10H12O2

24
C#CC[C@@H]1CC[C@H]([C@H]2CO2)C1=O
H -1.093 0.971 -0.668
H -0.084 -1.195 2.883
C -0.467 0.319 -1.279
C 1.882 3.391 -1.769
H -0.549 -1.709 -2.030
H -0.419 -2.728 0.157
C -1.121 -1.051 2.611
H 1.636 -0.143 -1.389
H 2.384 1.225 0.547
C -1.008 -1.117 -1.237
O -1.364 0.074 1.751
H -1.857 -1.182 3.393
C 0.774 -0.935 0.360
C 0.916 0.204 -0.639
H 2.052 4.155 -2.486
C 1.458 1.465 0.025
C -1.524 -1.251 1.223
C -0.560 -1.647 0.130
H -0.430 0.729 -2.285
H -2.559 -1.516 1.031
O 1.585 -1.228 1.205
C 1.695 2.532 -0.944
H -2.088 -1.167 -1.369
H 0.741 1.802 0.776

Harmonic vibrations (cm^-1): 38, 71, 90, 121, 163, 172, 236, 276, 324, 357, 390, 424, 460, 552, 586, 639, 642, 650, 685, 772, 830, 862, 872, 915, 926, 941, 968, 983, 1039, 1051, 1099, 1102, 1137, 1154, 1166, 1175, 1190, 1195, 1242, 1272, 1281, 1298, 1321, 1340, 1350, 1358, 1377, 1426, 1486, 1498, 1509, 1530, 1794, 2175, 3018, 3049, 3050, 3063, 3081, 3099, 3104, 3121, 3126, 3127, 3225, 3464
Zero-point energy: 124.4 kcal/mol
Entropy at 298.15 K (vibrations below 60 cm^-1 counted as 60): 440.3 J/(mol K)
Rotational constants (GHz): 1.665, 0.631, 0.596

C#CC[C@@H]1CC[C@@H](CC#C)C1=O, C11H12O

24
C#CC[C@@H]1CC[C@@H](CC#C)C1=O
C 0.111 -1.667 -2.580
H 0.356 -3.135 -1.108
H -1.058 0.189 1.873
C -0.264 1.204 0.150
H -1.711 -1.817 0.612
H 1.105 2.836 0.375
H 1.736 1.183 4.199
H -0.456 3.111 1.142
C 0.253 -1.207 -0.145
C 0.806 0.207 -0.279
C 0.871 1.919 2.237
C -1.325 0.337 0.825
H -0.671 1.608 -0.784
H -1.739 -0.907 -0.900
C 0.315 2.362 0.960
C 1.323 1.517 3.280
H -2.317 0.783 0.789
H 1.760 -2.105 -1.375
C -0.365 -1.271 -3.614
C 0.672 -2.109 -1.304
C -1.245 -0.996 0.070
O 1.913 0.491 -0.662
H -0.767 -0.932 -4.536
H 0.696 -1.602 0.775

Harmonic vibrations (cm^-1): 27, 52, 80, 89, 145, 199, 217, 242, 323, 328, 332, 343, 446, 516, 531, 601, 630, 640, 640, 657, 658, 705, 748, 844, 854, 910, 912, 941, 964, 984, 997, 1066, 1088, 1134, 1153, 1180, 1194, 1238, 1257, 1290, 1298, 1333, 1338, 1345, 1352, 1373, 1390, 1475, 1475, 1501, 1512, 1802, 2175, 2176, 3022, 3023, 3050, 3053, 3054, 3055, 3099, 3099, 3109, 3116, 3463, 3463
Zero-point energy: 123.4 kcal/mol
Entropy at 298.15 K (vibrations below 60 cm^-1 counted as 60): 448.3 J/(mol K)
Rotational constants (GHz): 1.889, 0.583, 0.558

C#CC[C@@H]1CC[C@@H](CC(C)=O)C1=O, C11H14O2

27
C#CC[C@@H]1CC[C@@H](CC(C)=O)C1=O
H 1.784 -2.792 -0.581
C -0.139 0.882 -0.337
C -1.266 -1.123 -1.073
H 1.661 -1.545 -4.610
H -0.681 3.243 3.107
C -1.533 0.263 -0.466
C 0.790 -0.308 -0.137
H -1.985 0.157 0.519
C 0.858 -2.634 -1.135
C 0.033 2.431 3.243
C 0.066 1.946 0.723
H -0.216 -1.984 0.602
H -2.096 -1.811 -0.926
H 0.326 -3.586 -1.167
H 1.081 2.347 0.655
C 1.428 -1.854 -3.621
H 1.031 2.869 3.214
O 1.959 -0.233 0.152
O -0.324 0.252 2.357
H -0.609 2.793 0.577
C -0.106 1.423 2.134
H -1.092 -1.031 -2.146
H 0.151 1.298 -1.309
C 0.019 -1.595 -0.393
H -2.196 0.864 -1.085
H -0.128 1.949 4.202
C 1.183 -2.221 -2.500

Harmonic vibrations (cm^-1): 24, 40, 61, 87, 95, 117, 158, 206, 228, 250, 303, 326, 336, 412, 454, 483, 530, 549, 608, 637, 652, 659, 706, 745, 793, 833, 866, 895, 928, 942, 975, 979, 1000, 1024, 1067, 1091, 1135, 1160, 1179, 1191, 1207, 1240, 1261, 1297, 1306, 1330, 1339, 1350, 1367, 1381, 1390, 1406, 1445, 1474, 1474, 1486, 1498, 1511, 1770, 1798, 2173, 3019, 3038, 3041, 3047, 3050, 3055, 3068, 3078, 3098, 3108, 3118, 3121, 3165, 3464
Zero-point energy: 141.1 kcal/mol
Entropy at 298.15 K (vibrations below 60 cm^-1 counted as 60): 486.5 J/(mol K)
Rotational constants (GHz): 1.781, 0.467, 0.449

C#CC[C@@H]1CC[C@@H](CC=C)C1=O, C11H14O

26
C#CC[C@@H]1CC[C@@H](CC=C)C1=O
H 1.029 2.379 -0.882
H 3.763 1.780 1.240
H 0.341 -2.014 -1.412
C -0.414 -1.620 0.565
H -0.136 -2.624 0.880
C 1.747 2.377 1.132
C -3.930 -0.753 -0.589
H -0.614 1.146 0.506
H 0.574 -0.320 2.041
C 0.609 -0.555 0.979
H -4.786 -0.279 -0.178
H 2.254 1.164 -0.542
H 1.622 -0.897 0.751
C 2.954 2.339 1.693
C -2.970 -1.296 -1.075
C -0.496 -1.477 -0.953
C -0.212 0.003 -1.200
H -1.716 -1.697 -2.698
H -1.882 -3.021 -1.548
C -1.782 -1.938 -1.636
H -1.387 -1.386 1.003
C 0.269 0.643 0.093
H 3.168 2.869 2.609
H 0.958 2.946 1.614
O -0.337 0.562 -2.262
C 1.375 1.667 -0.131

Harmonic vibrations (cm^-1): 26, 61, 69, 79, 117, 157, 195, 231, 286, 323, 332, 362, 415, 482, 537, 542, 606, 641, 653, 658, 728, 762, 853, 864, 907, 914, 934, 942, 960, 988, 995, 1018, 1050, 1084, 1117, 1145, 1166, 1189, 1205, 1244, 1260, 1278, 1294, 1319, 1325, 1335, 1346, 1349, 1369, 1386, 1460, 1475, 1489, 1499, 1510, 1695, 1798, 2175, 2999, 3021, 3031, 3034, 3052, 3054, 3082, 3098, 3110, 3117, 3135, 3144, 3234, 3462
Zero-point energy: 138.3 kcal/mol
Entropy at 298.15 K (vibrations below 60 cm^-1 counted as 60): 463.8 J/(mol K)
Rotational constants (GHz): 1.911, 0.496, 0.476

C#CC[C@@H]1CC[C@@H](Cl)C1=O, C8H9ClO

19
C#CC[C@@H]1CC[C@@H](Cl)C1=O
C 1.865 -2.236 -0.020
H -2.123 -0.099 0.276
C -0.555 0.388 -1.169
H 2.895 -2.452 -0.157
C 0.334 1.792 0.584
C -1.046 -0.220 0.156
C 0.654 1.265 -0.800
O -0.357 0.357 2.421
H 0.846 2.060 -1.516
H 1.169 2.162 1.168
C 0.693 -2.010 0.151
Cl -0.881 3.112 0.497
H -0.281 -0.380 -1.890
H -1.319 -2.299 -0.339
C -0.373 0.614 1.246
H -1.008 -1.992 1.367
C -0.723 -1.706 0.354
H 1.548 0.643 -0.719
H -1.337 1.002 -1.611

Harmonic vibrations (cm^-1): 50, 65, 117, 158, 174, 244, 316, 336, 338, 458, 547, 600, 625, 644, 659, 704, 739, 796, 836, 882, 922, 946, 984, 1024, 1080, 1104, 1152, 1190, 1197, 1232, 1249, 1286, 1303, 1316, 1346, 1353, 1378, 1476, 1483, 1500, 1809, 2174, 3054, 3057, 3069, 3077, 3102, 3121, 3133, 3155, 3461
Zero-point energy: 94.4 kcal/mol
Entropy at 298.15 K (vibrations below 60 cm^-1 counted as 60): 411.8 J/(mol K)
Rotational constants (GHz): 2.171, 0.781, 0.716